Bond strengths (computed, isolated molecules, 298.15 K, from a machine-learned potential, ±2 kJ/mol)

OCC1CCCC(c2ccccc2)N1

bond: radicals formed, bond dissociation enthalpy (kJ/mol)
- C-C: [CH2]O + [CH]1CCCC(c2ccccc2)N1, 342
- C-H: OCC1CCC[C](c2ccccc2)N1 + [H], 347
- C-H: OC[C]1CCCC(c2ccccc2)N1 + [H], 381
- C-H: O[CH]C1CCCC(c2ccccc2)N1 + [H], 394
- N-H: OCC1CCCC(c2ccccc2)[N]1 + [H], 398
- C-O: [OH] + [CH2]C1CCCC(c2ccccc2)N1, 401
- C-C: OCC1CCC[CH]N1 + [c]1ccccc1, 406
- C-H: OCC1C[CH]CC(c2ccccc2)N1 + [H], 414
- C-H: OCC1[CH]CCC(c2ccccc2)N1 + [H], 420
- C-H: OCC1CC[CH]C(c2ccccc2)N1 + [H], 422
- O-H: [O]CC1CCCC(c2ccccc2)N1 + [H], 441
- C-H: OCC1CCCC(c2c[c]ccc2)N1 + [H], 470
- C-H: OCC1CCCC(c2[c]cccc2)N1 + [H], 471
- C-H: OCC1CCCC(c2cc[c]cc2)N1 + [H], 472

C=CCOC=CCCl

- C-O: [CH2]C=C + [O]C=CCCl, 205
- C-Cl: [CH2]C=COCC=C + [Cl], 289
- C-H: C=C[CH]OC=CCCl + [H], 348
- C-H: C=CCOC=C[CH]Cl + [H], 355
- C-C: [CH]=C + [CH2]OC=CCCl, 414
- C-C: [CH]=COCC=C + [CH2]Cl, 421
- C-O: C=CC[O] + [CH]=CCCl, 425
- C-H: C=[C]COC=CCCl + [H], 457
- C-H: C=CCO[C]=CCCl + [H], 460
- C-H: C=CCOC=[C]CCl + [H], 465
- C-H: [CH]=CCOC=CCCl + [H], 467

CON1CCN(C(C)=O)CC1

- C-O: [CH3] + CC(=O)N1CCN([O])CC1, 230
- N-O: C[O] + CC(=O)N1CC[N]CC1, 232
- C-C: CON1CCN([C]=O)CC1 + [CH3], 361
- C-N: CON1CC[N]CC1 + C[C]=O, 380
- C-H: CON1C[CH]N(C(C)=O)CC1 + [H], 395
- C-H: CON1[CH]CN(C(C)=O)CC1 + [H], 401
- C-H: [CH2]ON1CCN(C(C)=O)CC1 + [H], 405
- C-H: [CH2]C(=O)N1CCN(OC)CC1 + [H], 415

CC(C)c1cnc(C(C)(C)C)nc1

- C-C: C[C](C)c1ncc(C(C)C)cn1 + [CH3], 315
- C-C: [CH3] + C[CH]c1cnc(C(C)(C)C)nc1, 321
- C-H: C[C](C)c1cnc(C(C)(C)C)nc1 + [H], 363
- C-C: CC(C)c1cn[c]nc1 + C[C](C)C, 412
- C-H: [CH2]C(C)c1cnc(C(C)(C)C)nc1 + [H], 424
- C-H: [CH2]C(C)(C)c1ncc(C(C)C)cn1 + [H], 428
- C-C: C[CH]C + CC(C)(C)c1nc[c]cn1, 429
- C-H: CC(C)c1[c]nc(C(C)(C)C)nc1 + [H], 436

CC(=O)Oc1cccc(CCC2CC2)c1

- C-C: [CH2]c1cccc(OC(C)=O)c1 + [CH2]C1CC1, 317
- C-O: C[C]=O + [O]c1cccc(CCC2CC2)c1, 320
- C-H: CC(=O)Oc1cccc([CH]CC2CC2)c1 + [H], 372
- C-C: [CH3] + O=[C]Oc1cccc(CCC2CC2)c1, 391
- C-H: CC(=O)Oc1cccc(C[CH]C2CC2)c1 + [H], 407
- C-H: [CH2]C(=O)Oc1cccc(CCC2CC2)c1 + [H], 415
- C-C: [CH2]Cc1cccc(OC(C)=O)c1 + [CH]1CC1, 418
- C-O: CC([O])=O + [c]1cccc(CCC2CC2)c1, 421
- C-C: CC(=O)Oc1c[c]ccc1 + [CH2]CC1CC1, 436
- C-H: CC(=O)Oc1cccc(CC[C]2CC2)c1 + [H], 444
- C-H: CC(=O)Oc1cccc(CCC2[CH]C2)c1 + [H], 455
- C-H: CC(=O)Oc1c[c]cc(CCC2CC2)c1 + [H], 472
- C-H: CC(=O)Oc1cc[c]c(CCC2CC2)c1 + [H], 474
- C-H: CC(=O)Oc1[c]c(CCC2CC2)ccc1 + [H], 476
- C-H: CC(=O)Oc1[c]ccc(CCC2CC2)c1 + [H], 481

O=[N+]([O-])Oc1ccc(C(F)(F)F)cc1

- N-O: O=[N+][O-] + [O]c1ccc(C(F)(F)F)cc1, 77
- C-O: [O][N+](=O)[O-] + FC(F)(F)c1cc[c]cc1, 390
- C-C: O=[N+]([O-])Oc1cc[c]cc1 + F[C](F)F, 460
- C-H: O=[N+]([O-])Oc1c[c]c(C(F)(F)F)cc1 + [H], 480
- C-H: O=[N+]([O-])Oc1[c]cc(C(F)(F)F)cc1 + [H], 484
- C-F: O=[N+]([O-])Oc1ccc([C](F)F)cc1 + [F], 495

CN(C)CCC(Cl)C(=O)O

- C-Cl: CN(C)CC[CH]C(=O)O + [Cl], 324
- C-N: [CH3] + C[N]CCC(Cl)C(=O)O, 334
- C-N: C[N]C + [CH2]CC(Cl)C(=O)O, 345
- C-C: [CH2]N(C)C + [CH2]C(Cl)C(=O)O, 353
- C-C: [CH2]CN(C)C + O=C(O)[CH]Cl, 356
- C-C: CN(C)CC[CH]Cl + O=[C]O, 373
- C-H: CN(C)CC[C](Cl)C(=O)O + [H], 383
- C-H: CN(C)[CH]CC(Cl)C(=O)O + [H], 393
- C-H: [CH2]N(C)CCC(Cl)C(=O)O + [H], 395
- C-H: CN(C)C[CH]C(Cl)C(=O)O + [H], 412
- O-H: CN(C)CCC(Cl)C([O])=O + [H], 441
- C-O: CN(C)CCC(Cl)[C]=O + [OH], 458

OCc1ccc2cccc(Cl)c2c1

- C-O: [OH] + [CH2]c1ccc2cccc(Cl)c2c1, 337
- C-H: O[CH]c1ccc2cccc(Cl)c2c1 + [H], 344
- C-Cl: OCc1ccc2ccc[c]c2c1 + [Cl], 407
- C-C: [CH2]O + Clc1cccc2cc[c]cc12, 418
- O-H: [O]Cc1ccc2cccc(Cl)c2c1 + [H], 441
- C-H: OCc1ccc2c[c]cc(Cl)c2c1 + [H], 473
- C-H: OCc1c[c]c2cccc(Cl)c2c1 + [H], 473
- C-H: OCc1[c]c2c(Cl)cccc2cc1 + [H], 475
- C-H: OCc1ccc2[c]ccc(Cl)c2c1 + [H], 476
- C-H: OCc1[c]cc2cccc(Cl)c2c1 + [H], 476
- C-H: OCc1ccc2cc[c]c(Cl)c2c1 + [H], 479